**Enthalpies of isomers (calculated, gas phase, 298.15 K)**

C9H15FOS (±0.2 kcal/mol)

isomer: enthalpy above the lowest of these (kcal/mol)
- C=C[C@H](CF)C[C@H](C=C)[S@@](C)=O: 0.9
- C=C[C@H](CF)C[C@@H](C=C)[S@@](C)=O: 0.5
- C=C[C@H](CF)C[C@@H](C=C)[S@](C)=O: 0.2
- C=C[C@H](CF)C[C@H](C=C)[S@](C)=O: 0.0

C8H7F2N3 (±0.6 kcal/mol)

- Cc1nn(C(F)F)c2ncccc12: 0.0
- N#Cc1cncc(CCC(F)F)n1: 7.0

C3H7N5 (±0.4 kcal/mol)

- Cn1nnc(CN)n1: 5.7
- CN(C)c1nn[nH]n1: 11.0
- CN(C)c1nnn[nH]1: 13.3
- NNCc1nnc[nH]1: 10.6
- NNc1nc[nH]c1N: 0.0

C15H29F2N3O2S2 (±0.3 kcal/mol)

- NN[C@]1(C[C@@H](C2CCCCC2)S(N)(=O)=O)CSCC[C@@H](C(F)F)C1: 4.0
- NN[C@]1(C[C@H](C2CCCCC2)S(N)(=O)=O)CSCC[C@H](C(F)F)C1: 0.0
- NN[C@]1(C[C@@H](C2CCCCC2)S(N)(=O)=O)CSCC[C@H](C(F)F)C1: 1.6

C6H7NO2 (±0.19 kcal/mol)

- C/C(=C/CC#N)C(=O)O: 0.0
- C/C(=C\CC#N)C(=O)O: 0.2

C9H13N (±0.2 kcal/mol)

- C=C(/C=C\C#CC)N(C)C: 1.4
- C=C(/C=C/C#CC)N(C)C: 0.0

C7H11NO (±0.19 kcal/mol)

- C=C(/C=C/C)NC(C)=O: 0.0
- C=C(/C=C\C)NC(C)=O: 2.6

C16H23N3 (±0.3 kcal/mol)

- c1ccc(/N=N/[C@H]2CCCC[C@@H]3CCCN[C@H]32)cc1: 2.5
- c1ccc(/N=N/[C@H]2CCCC[C@@H]3CCCN[C@@H]32)cc1: 0.0
- c1ccc(/N=N/[C@H]2CCCC[C@H]3CCCN[C@H]32)cc1: 1.7
- c1ccc(/N=N/[C@H]2CCCC[C@H]3CCCN[C@@H]32)cc1: 1.8